**Calculated conformers of Cc1cc(N(N)CC(=O)c2ccccc2Cl)ns1 (gas phase, atoms numbered as in the SMILES, hydrogens last, machine-learned potential, ±0.004 eV)**

conformer: shape | relative energy (eV)
1: C3-C4-N5-N6 31°; C4-N5-N6-H23 92°; C4-N5-C7-C8 -62°; N5-C7-C8-O9 -30°; C7-C8-C10-C11 -138°; hydrogen bond N6-H···O9 2.28 Å | 0.000
2: C3-C4-N5-N6 -29°; C4-N5-N6-H23 -46°; C4-N5-C7-C8 62°; N5-C7-C8-O9 21°; C7-C8-C10-C11 140° | 0.044
3: C3-C4-N5-N6 173°; C4-N5-N6-H23 -33°; C4-N5-C7-C8 -161°; N5-C7-C8-O9 -148°; C7-C8-C10-C11 -131° | 0.064
4: C3-C4-N5-N6 -177°; C4-N5-N6-H23 -91°; C4-N5-C7-C8 -84°; N5-C7-C8-O9 -133°; C7-C8-C10-C11 -108° | 0.077